## Computed geometry and vibrations (isolated molecules, Å, at the energy minimum)

### CP(C)[C@]1(F)[C@@H](C(=O)[C@H](c2nnc[nH]2)[N+](=O)[O-])[C@H]1S, C9H12FN4O3PS

31
CP(C)[C@]1(F)[C@@H](C(=O)[C@H](c2nnc[nH]2)[N+](=O)[O-])[C@H]1S
C 0.970 3.344 1.408
P 1.458 2.642 -0.213
C 0.926 3.995 -1.330
C 0.031 1.523 -0.465
F -1.203 2.094 -0.319
C 0.166 0.091 0.035
C -0.981 -0.634 0.612
O -2.146 -0.375 0.445
C -0.554 -1.881 1.420
C 0.201 -2.818 0.551
N 1.500 -2.965 0.616
N 1.868 -3.795 -0.423
C 0.774 -4.105 -1.069
N -0.305 -3.502 -0.507
N -1.795 -2.483 1.997
O -2.103 -2.128 3.118
O -2.431 -3.246 1.285
C 0.126 0.431 -1.468
S -1.207 -0.023 -2.548
H 1.644 4.166 1.647
H -0.055 3.710 1.400
H 1.079 2.586 2.182
H -0.093 4.315 -1.120
H 1.602 4.838 -1.201
H 0.994 3.661 -2.364
H 1.137 -0.198 0.416
H 0.080 -1.591 2.254
H 0.715 -4.755 -1.923
H -1.281 -3.605 -0.726
H 1.079 0.319 -1.967
H -2.195 0.391 -1.745

Vibrational wavenumbers, cm⁻¹: 15, 21, 45, 48, 64, 69, 89, 110, 133, 164, 172, 179, 188, 190, 207, 231, 234, 255, 264, 300, 335, 348, 385, 396, 412, 524, 598, 614, 626, 661, 682, 693, 707, 710, 734, 780, 812, 836, 855, 857, 871, 888, 912, 920, 936, 962, 970, 973, 991, 1008, 1035, 1048, 1094, 1109, 1116, 1153, 1235, 1247, 1266, 1292, 1319, 1335, 1340, 1379, 1399, 1429, 1450, 1464, 1471, 1477, 1482, 1530, 1571, 1628, 1775, 2707, 3038, 3040, 3128, 3130, 3134, 3135, 3135, 3168, 3175, 3283, 3649
Zero-point energy: 137.7 kcal/mol
Entropy at 298.15 K (vibrations below 60 cm^-1 counted as 60): 617.5 J/(mol K)
Rotational constants (GHz): 0.477, 0.207, 0.192

### CP(C)[C@]1(F)[C@@H](C(=O)[C@@H](c2nnc[nH]2)[N+](=O)[O-])[C@H]1S, C9H12FN4O3PS

31
CP(C)[C@]1(F)[C@@H](C(=O)[C@@H](c2nnc[nH]2)[N+](=O)[O-])[C@H]1S
C 2.272 -1.203 -0.426
P 1.424 -1.966 1.007
C 1.333 -3.710 0.448
C -0.297 -1.483 0.615
F -0.749 -1.808 -0.635
C -0.793 -0.130 1.142
C -1.616 0.712 0.257
O -2.499 0.337 -0.473
C -1.205 2.205 0.292
C 0.147 2.377 -0.301
N 1.235 2.485 0.420
N 2.302 2.507 -0.455
C 1.808 2.409 -1.662
N 0.454 2.304 -1.622
N -2.270 2.977 -0.419
O -3.189 3.381 0.264
O -2.169 3.103 -1.631
C -1.325 -1.460 1.685
S -2.986 -2.059 1.500
H 2.327 -0.123 -0.288
H 3.292 -1.584 -0.462
H 1.771 -1.436 -1.365
H 2.331 -4.142 0.500
H 0.957 -3.792 -0.571
H 0.685 -4.275 1.117
H -0.094 0.408 1.769
H -1.188 2.561 1.318
H 2.378 2.414 -2.573
H -0.214 2.306 -2.374
H -0.957 -1.687 2.676
H -3.165 -1.628 0.247

Vibrational wavenumbers, cm⁻¹: 21, 39, 48, 66, 68, 75, 92, 113, 132, 160, 175, 185, 190, 204, 211, 223, 224, 251, 273, 299, 336, 341, 395, 402, 410, 506, 612, 623, 634, 667, 688, 694, 702, 713, 735, 778, 805, 839, 855, 858, 877, 886, 910, 919, 935, 962, 970, 977, 989, 1019, 1035, 1047, 1088, 1109, 1113, 1160, 1234, 1251, 1265, 1296, 1319, 1335, 1348, 1375, 1400, 1427, 1449, 1466, 1470, 1478, 1485, 1529, 1567, 1628, 1772, 2713, 3034, 3039, 3124, 3130, 3133, 3134, 3139, 3168, 3172, 3281, 3642
Zero-point energy: 137.9 kcal/mol
Entropy at 298.15 K (vibrations below 60 cm^-1 counted as 60): 613.9 J/(mol K)
Rotational constants (GHz): 0.415, 0.275, 0.186

### CP(C)[C@]1(F)[C@@H](S)[C@@H]1C(=O)[C@H](c1nnc[nH]1)[N+](=O)[O-], C9H12FN4O3PS

31
CP(C)[C@]1(F)[C@@H](S)[C@@H]1C(=O)[C@H](c1nnc[nH]1)[N+](=O)[O-]
C 2.155 -1.648 1.174
P 1.000 -2.058 -0.188
C 0.903 -3.880 0.008
C -0.585 -1.667 0.650
F -0.694 -2.129 1.942
C -1.869 -1.644 -0.103
S -3.350 -2.429 0.494
C -1.346 -0.346 0.471
C -0.849 0.687 -0.460
O -0.670 0.495 -1.641
C -0.510 2.048 0.174
C -0.310 3.160 -0.779
N -0.655 4.395 -0.510
N -0.300 5.162 -1.595
C 0.244 4.355 -2.471
N 0.264 3.082 -2.005
N 0.755 1.776 0.975
O 0.610 1.496 2.151
O 1.810 1.796 0.365
H 3.141 -2.019 0.895
H 2.230 -0.568 1.296
H 1.855 -2.101 2.117
H 1.843 -4.313 -0.331
H 0.727 -4.172 1.043
H 0.104 -4.272 -0.620
H -1.764 -1.713 -1.178
H -2.878 -2.705 1.714
H -1.783 -0.004 1.399
H -1.252 2.337 0.912
H 0.624 4.643 -3.434
H 0.550 2.235 -2.465

Vibrational wavenumbers, cm⁻¹: 21, 30, 40, 57, 60, 76, 93, 104, 113, 138, 150, 164, 179, 184, 200, 207, 235, 254, 279, 308, 321, 335, 364, 394, 410, 492, 590, 599, 622, 664, 682, 692, 702, 709, 732, 786, 827, 842, 855, 860, 891, 900, 916, 926, 933, 957, 967, 972, 977, 993, 1041, 1060, 1079, 1094, 1122, 1173, 1236, 1239, 1261, 1301, 1321, 1323, 1340, 1379, 1393, 1427, 1452, 1464, 1470, 1478, 1482, 1528, 1578, 1619, 1759, 2714, 3038, 3041, 3128, 3130, 3133, 3141, 3142, 3165, 3188, 3283, 3655
Zero-point energy: 137.5 kcal/mol
Entropy at 298.15 K (vibrations below 60 cm^-1 counted as 60): 624.2 J/(mol K)
Rotational constants (GHz): 0.542, 0.198, 0.176